## Bonds broken and formed, computed (gas phase, 298.15 K, bond dissociation enthalpies in kJ/mol, ±2 kJ/mol)

FCC=C=Cc1ccc(F)cc1 + ammonia, N -> NF + FCC=C=Cc1ccccc1; broken F-C in FCC=C=Cc1ccc(F)cc1 530, N-H in ammonia, N 449; formed F-N in NF 292, C-H in FCC=C=Cc1ccccc1 473; ΔH 979 - 765 = 214 kJ/mol